Calculated deprotonation enthalpies (gas phase, 298.15 K, ±0.5 kcal/mol)

CC#CC(O)C(C)O:

ion formed: atom, deprotonation enthalpy (kcal/mol)
CC#CC([O-])C(C)O: O, 359.2
CC#CC(O)C(C)[O-]: O, 359.5

CC#CC(O)C(O)CCF:

CC#CC([O-])C(O)CCF: O, 354.2
CC#CC(O)C([O-])CCF: O, 354.6

CC#CC(O)C(O)CO:

CC#CC([O-])C(O)CO: O, 350.2
CC#CC(O)C([O-])CO: O, 350.5

CC#CC(O)C(O)COC:

CC#CC([O-])C(O)COC: O, 357.4
CC#CC(O)C([O-])COC: O, 359.3

CC#CCC(O)C(O)c1cccs1:

CC#CCC(O)C([O-])c1cccs1: O, 352.2
CC#CCC([O-])C(O)c1cccs1: O, 353.0

CC(=O)C(O)C(O)C[N+](=O)[O-]:

CC(=O)C(O)C(O)[CH-][N+](=O)[O-]: C, 339.9
CC(=O)C(O)C([O-])C[N+](=O)[O-]: O, 341.5
[CH2-]C(=O)C(O)C(O)C[N+](=O)[O-]: C, 342.6
CC(=O)C([O-])C(O)C[N+](=O)[O-]: O, 342.7
CC(=O)[C-](O)C(O)C[N+](=O)[O-]: C, 347.2